Computed geometry of c1ccc2c(c1)NC[C@@H]1CCCC[C@@H]21, C13H17N (isolated molecules, Å, at the energy minimum)

31
c1ccc2c(c1)NC[C@@H]1CCCC[C@@H]21
H -0.526 0.108 1.472
H -2.532 -0.416 0.064
H -2.380 -1.534 -1.300
H 0.049 4.537 -2.266
C 1.476 -0.500 1.077
C -0.784 1.387 -1.304
C -0.787 2.585 -2.027
H -1.468 2.690 -2.863
H 0.804 -1.541 2.830
H -1.349 -2.224 1.500
H 1.291 -3.194 0.317
C 0.069 3.621 -1.693
H 0.566 -3.770 1.808
H 2.364 -2.086 2.241
H 0.095 -1.426 -1.061
C 0.957 2.284 0.087
H 1.946 0.286 1.666
C -1.881 -0.723 -0.767
H -1.164 -3.241 0.078
C -0.554 -1.194 -0.208
N -1.634 0.356 -1.703
C -0.690 -2.442 0.653
H 1.623 4.276 -0.355
C 0.105 1.224 -0.227
C 0.098 -0.059 0.583
H -2.448 0.681 -2.196
C 0.672 -2.894 1.168
C 0.951 3.475 -0.627
H 1.641 2.179 0.918
H 2.121 -0.678 0.211
C 1.371 -1.768 1.922

Rotational constants (GHz): 1.426, 0.515, 0.391